**Calculated geometry (gas phase, Å, at the energy minimum)**

NC(=O)/C=C\c1cccc(C2CCC2)c1, C13H15NO

30
NC(=O)/C=C\c1cccc(C2CCC2)c1 C13H15NO
N 1.9051 2.3119 0.4602
C 1.0121 2.5404 1.4602
O 1.2507 2.2862 2.6267
C -0.2644 3.2036 1.0550
C -1.1278 2.7746 0.1252
C -1.0255 1.5390 -0.6688
C -1.4318 1.5404 -2.0069
C -1.3215 0.3866 -2.7702
C -0.8198 -0.7803 -2.2023
C -0.4326 -0.8139 -0.8626
C 0.0886 -2.0719 -0.2418
C 1.4152 -2.0468 0.5602
C 0.8050 -3.0952 1.5148
C -0.5891 -2.6441 1.0301
C -0.5490 0.3532 -0.1085
H 2.7141 1.7595 0.6831
H 1.6072 2.3602 -0.4965
H -0.4949 4.0926 1.6261
H -2.0036 3.3850 -0.0637
H -1.8234 2.4489 -2.4451
H -1.6278 0.3943 -3.8067
H -0.7381 -1.6791 -2.8000
H 0.1433 -2.8545 -1.0004
H 2.3299 -2.2960 0.0263
H 1.5410 -1.0885 1.0651
H 1.0280 -3.0075 2.5747
H 1.0292 -4.1079 1.1832
H -1.3637 -3.3951 0.8912
H -0.9776 -1.8376 1.6513
H -0.2786 0.3418 0.9401

Rotational constants (GHz): 0.726, 0.500, 0.336

NC(=O)/C=C/c1cccc(N)c1, C9H10N2O

22
NC(=O)/C=C/c1cccc(N)c1 C9H10N2O
N 4.2827 -1.4232 -0.9560
C 3.2455 -0.6211 -1.3265
O 3.3037 0.0957 -2.3090
C 2.0635 -0.6909 -0.4304
C 0.9794 0.0429 -0.7074
C -0.2666 0.0941 0.0578
C -0.4513 -0.5998 1.2593
C -1.6624 -0.5045 1.9264
C -2.6992 0.2724 1.4213
C -2.5295 0.9732 0.2275
N -3.5793 1.7097 -0.3222
C -1.3093 0.8737 -0.4428
H 4.2066 -2.0653 -0.1922
H 5.0896 -1.4576 -1.5505
H 2.1089 -1.3456 0.4307
H 1.0332 0.6601 -1.5978
H 0.3433 -1.2033 1.6728
H -1.8066 -1.0379 2.8556
H -3.6414 0.3343 1.9501
H -3.2898 2.4478 -0.9415
H -4.2529 2.0370 0.3496
H -1.1681 1.4082 -1.3747

Rotational constants (GHz): 2.628, 0.392, 0.341

NC(=O)/C=C\c1cccc(N)c1, C9H10N2O

22
NC(=O)/C=C\c1cccc(N)c1 C9H10N2O
N 0.6459 2.4814 -0.7838
C 1.6071 2.2966 0.1610
O 2.7879 2.5063 -0.0513
C 1.1307 1.9012 1.5198
C 0.3077 0.8915 1.8321
C -0.2961 -0.0921 0.9172
C -1.6039 -0.5258 1.1491
C -2.1850 -1.4509 0.2909
C -1.4752 -1.9612 -0.7868
C -0.1579 -1.5544 -1.0149
N 0.5493 -2.0271 -2.1199
C 0.4219 -0.6223 -0.1548
H -0.2728 2.1050 -0.6374
H 0.9593 2.6100 -1.7297
H 1.5587 2.4971 2.3144
H 0.0553 0.7643 2.8788
H -2.1589 -0.1342 1.9903
H -3.1993 -1.7824 0.4631
H -1.9344 -2.6821 -1.4505
H 1.5498 -1.9685 -2.0286
H 0.2612 -2.9348 -2.4443
H 1.4487 -0.3175 -0.3147

Rotational constants (GHz): 1.588, 0.644, 0.513

NC(=O)/C=C\c1cccc(S)c1, C9H9NOS

21
NC(=O)/C=C\c1cccc(S)c1 C9H9NOS
N 1.2628 -1.2142 1.9042
C 0.2924 -0.5322 2.5674
O -0.4594 -1.0616 3.3653
C 0.2434 0.9406 2.3184
C 0.1200 1.5462 1.1309
C -0.0308 0.8946 -0.1814
C 0.6019 1.4408 -1.3001
C 0.4757 0.8286 -2.5408
C -0.2919 -0.3192 -2.6854
C -0.9502 -0.8566 -1.5779
S -1.9353 -2.2966 -1.8252
C -0.8207 -0.2471 -0.3333
H 1.2452 -2.2170 1.9615
H 1.7461 -0.7844 1.1378
H 0.2679 1.5375 3.2198
H 0.1154 2.6301 1.1181
H 1.1968 2.3377 -1.1931
H 0.9743 1.2482 -3.4029
H -0.3910 -0.7889 -3.6544
H -2.3128 -2.4410 -0.5512
H -1.3501 -0.6454 0.5223

Rotational constants (GHz): 1.163, 0.581, 0.430

NC(=O)/C=C/c1cccc([SiH3])c1, C9H11NOSi

23
NC(=O)/C=C/c1cccc([SiH3])c1 C9H11NOSi
N 0.4017 -2.5667 -3.7751
C -0.0381 -2.7309 -2.4966
O -0.4924 -3.7884 -2.0998
C 0.0715 -1.5174 -1.6460
C -0.3391 -1.5672 -0.3735
C -0.3098 -0.4823 0.6074
C -0.7241 -0.7512 1.9133
C -0.7091 0.2436 2.8845
C -0.2838 1.5237 2.5586
C 0.1324 1.8300 1.2542
Si 0.6653 3.5554 0.7923
C 0.1149 0.8159 0.2976
H 0.8448 -1.7216 -4.0769
H 0.4019 -3.3661 -4.3808
H 0.4870 -0.6182 -2.0832
H -0.7339 -2.5194 -0.0350
H -1.0562 -1.7499 2.1650
H -1.0276 0.0181 3.8923
H -0.2738 2.2897 3.3240
H 1.5262 4.1227 1.8486
H -0.5034 4.4420 0.6226
H 1.4090 3.4988 -0.4817
H 0.4369 1.0392 -0.7119

Rotational constants (GHz): 1.588, 0.353, 0.290

NC(=O)/C=C/c1ccccc1, C9H9NO

20
NC(=O)/C=C/c1ccccc1 C9H9NO
N 1.8685 3.7450 -0.2343
C 1.2275 2.8818 0.6041
O 1.0462 3.1389 1.7799
C 0.7976 1.6101 -0.0316
C 0.1454 0.6955 0.6957
C -0.3434 -0.6048 0.2384
C -1.1534 -1.3537 1.0962
C -1.6495 -2.5932 0.7104
C -1.3326 -3.1086 -0.5399
C -0.5185 -2.3763 -1.4015
C -0.0297 -1.1373 -1.0178
H 1.8987 3.5875 -1.2226
H 2.1024 4.6536 0.1208
H 1.0211 1.4588 -1.0802
H -0.0425 0.9516 1.7328
H -1.3959 -0.9539 2.0719
H -2.2786 -3.1554 1.3856
H -1.7107 -4.0748 -0.8416
H -0.2618 -2.7777 -2.3717
H 0.6090 -0.5868 -1.6944

Rotational constants (GHz): 3.664, 0.480, 0.425